Vibrations of O=C(O)Cc1ccc(CCl)cc1, C9H9ClO2, calculated (gas phase, harmonic)

Harmonic vibrations (cm^-1): 13, 34, 36, 55, 98, 220, 254, 344, 356, 410, 429, 472, 527, 585, 622, 649, 696, 730, 753, 813, 849, 851, 866, 913, 921, 959, 971, 985, 1042, 1116, 1140, 1172, 1204, 1224, 1238, 1245, 1300, 1316, 1335, 1352, 1386, 1456, 1486, 1496, 1555, 1628, 1664, 1819, 3083, 3097, 3147, 3161, 3175, 3176, 3190, 3192, 3768
Zero-point energy: 4.437 eV
Entropy at 298.15 K (vibrations below 60 cm^-1 counted as 60): 449.5 J/(mol K)
Rotational constants (GHz): 2.588, 0.322, 0.309